## Isomers, calculated (gas phase, 298.15 K)

### C12H20O2 (±0.03 eV)

isomer: enthalpy above the lowest of these (eV)
COc1cc(C(C)C)c(C(C)(C)C)o1: 1.225
CC(C)(C)[C@H]1C=CCC[C@@H]1CC(=O)O: 0.000

### C9H13P (±0.02 eV)

CC#C[C@H]1[C@H]2[C@@H]1[C@H]2P(C)C: 2.520
C#CC[C@H]1C=C(P(C)C)C1: 1.876
C#C/C=C(\C1CC1)P(C)C: 1.813
C#CC/C=C/C(=C)P(C)C: 1.529
C=C(/C=C/C#CC)P(C)C: 1.235
C#C[C@H]1CCC=C1P(C)C: 0.903
CP(C)[C@@H]1[C@H]2C=CC=C[C@H]21: 0.132
CP(C)C1C=CC=CC=C1: 0.000

### C18H19F3N2O (±0.04 eV)

FC(F)(F)Oc1cc(C[C@H]2CCC[C@H]3C[C@H]3C2)c2cnncc2c1: 1.507
FC(F)(F)O[C@]1(Cc2cccnc2)CCN[C@H]1Cc1ccccc1: 0.177
O=C(c1cccc2c[nH]nc12)[C@]12CCC[C@@H](C(F)(F)F)[C@H]1CCC2: 0.000